# Heats of reaction (computed, isolated molecules, 298.15 K, ±0.03 eV)

reaction: type; reaction enthalpy (eV); ΔG (eV); log10 K
CC(=O)NC(O)C(=O)CO + ClCl (chlorine) = O=C(CCl)NC(O)C(=O)CO + Cl (hydrogen chloride): chlorination of a saturated carbon; -1.036; -0.996; 16.8
CC(=O)NC(O)C(=O)CO + O (water) = CC(=O)O (acetic acid) + NC(O)C(=O)CO: hydrolysis of the C(=O)-N bond; 0.191; 0.148; -2.5
CC(C)(C)C(O)C(=O)CO = CC(C)(C)C(O)C(=O)C=O + [H][H] (hydrogen): loss of hydrogen from the alcohol; 1.034; 0.644; -10.9
CC(C)(C)C(O)C(=O)CO + CO (methanol) = COC(O)(CO)C(O)C(C)(C)C: addition of methanol to the carbonyl group; -0.266; 0.328; -5.5